# Computed geometry and vibrations (gas phase, Å, at the energy minimum)

## COC/C=C/C(=O)CS, C6H10O2S

19
COC/C=C/C(=O)CS
C -1.75 2.24 2.10
O -1.00 1.32 1.34
C -1.29 1.43 -0.03
C -0.50 0.45 -0.82
C 0.36 -0.43 -0.29
C 1.11 -1.37 -1.16
O 1.00 -1.37 -2.37
C 2.02 -2.32 -0.41
S 2.91 -3.48 -1.47
H -1.54 3.26 1.80
H -1.47 2.10 3.14
H -2.83 2.05 1.99
H -2.36 1.26 -0.22
H -1.07 2.44 -0.39
H -0.63 0.45 -1.89
H 0.52 -0.47 0.78
H 1.41 -2.87 0.31
H 2.72 -1.72 0.17
H 2.39 -2.98 -2.60

Frequencies (harmonic, cm-1): 41, 60, 81, 82, 141, 187, 218, 230, 252, 292, 300, 400, 528, 591, 701, 778, 780, 905, 920, 951, 964, 997, 1050, 1061, 1111, 1172, 1175, 1188, 1239, 1270, 1284, 1318, 1346, 1423, 1454, 1481, 1501, 1502, 1520, 1696, 1755, 2678, 2964, 2988, 3000, 3046, 3059, 3088, 3148, 3171, 3199
Zero-point energy: 396.5 kJ/mol
Entropy at 298.15 K (vibrations below 60 cm^-1 counted as 60): 440.4 J/(mol K)
Rotational constants (GHz): 4.688, 0.437, 0.403

## COC/C=C\C(=O)C[N+](=O)[O-], C6H9NO4

20
COC/C=C\C(=O)C[N+](=O)[O-]
C 3.42 1.32 1.31
O 2.03 1.53 1.35
C 1.34 0.53 0.63
C -0.11 0.86 0.72
C -1.13 0.18 0.15
C -0.90 -1.02 -0.65
O 0.19 -1.54 -0.82
C -2.11 -1.72 -1.29
N -3.24 -0.79 -1.51
O -3.16 -0.04 -2.47
O -4.15 -0.80 -0.70
H 3.89 2.11 1.88
H 3.68 0.35 1.76
H 3.80 1.34 0.28
H 1.67 0.50 -0.41
H 1.54 -0.46 1.05
H -0.34 1.74 1.31
H -2.14 0.53 0.29
H -2.46 -2.51 -0.63
H -1.81 -2.11 -2.26

Frequencies (harmonic, cm-1): 14, 32, 46, 96, 104, 129, 145, 239, 258, 330, 348, 437, 456, 466, 591, 619, 706, 722, 800, 860, 962, 973, 999, 1009, 1052, 1065, 1171, 1184, 1189, 1221, 1226, 1255, 1257, 1324, 1376, 1410, 1452, 1460, 1476, 1488, 1501, 1517, 1612, 1666, 1740, 2991, 3000, 3019, 3057, 3110, 3147, 3176, 3190, 3203
Zero-point energy: 406.0 kJ/mol
Entropy at 298.15 K (vibrations below 60 cm^-1 counted as 60): 456.0 J/(mol K)
Rotational constants (GHz): 3.046, 0.428, 0.403

## COC/C=C\C(=O)Cc1ccccc1, C12H14O2

28
COC/C=C\C(=O)Cc1ccccc1
C 4.55 -0.22 2.50
O 3.64 -1.01 1.77
C 2.77 -0.21 1.00
C 1.85 -1.13 0.28
C 0.87 -0.78 -0.57
C 0.58 0.62 -0.93
O 1.19 1.56 -0.45
C -0.55 0.85 -1.91
C -1.87 0.48 -1.28
C -2.32 1.19 -0.16
C -3.52 0.86 0.45
C -4.30 -0.18 -0.05
C -3.87 -0.89 -1.16
C -2.66 -0.56 -1.77
H 5.16 0.39 1.83
H 4.02 0.44 3.19
H 5.19 -0.89 3.07
H 2.20 0.47 1.65
H 3.33 0.41 0.30
H 2.01 -2.18 0.48
H 0.26 -1.54 -1.03
H -0.54 1.89 -2.21
H -0.39 0.23 -2.79
H -1.71 2.00 0.24
H -3.86 1.42 1.32
H -5.24 -0.43 0.42
H -4.46 -1.69 -1.56
H -2.32 -1.11 -2.64

Frequencies (harmonic, cm-1): 14, 23, 32, 76, 103, 114, 137, 197, 239, 254, 306, 334, 358, 410, 450, 462, 503, 538, 627, 646, 698, 710, 746, 789, 845, 861, 865, 932, 950, 978, 989, 1007, 1008, 1019, 1047, 1051, 1060, 1094, 1129, 1173, 1174, 1189, 1200, 1214, 1222, 1242, 1251, 1253, 1300, 1335, 1364, 1375, 1450, 1476, 1477, 1488, 1489, 1500, 1517, 1533, 1633, 1652, 1671, 1739, 2993, 2998, 3024, 3052, 3055, 3121, 3141, 3168, 3172, 3174, 3187, 3188, 3197, 3208
Zero-point energy: 611.3 kJ/mol
Entropy at 298.15 K (vibrations below 60 cm^-1 counted as 60): 493.2 J/(mol K)
Rotational constants (GHz): 1.544, 0.276, 0.270

## CS(=O)(=O)CC(=O)/C=C\CC#N, C7H9NO3S

21
CS(=O)(=O)CC(=O)/C=C\CC#N
C -1.45 1.67 1.07
S -0.27 2.32 -0.06
O -0.63 1.91 -1.39
O -0.04 3.70 0.24
C 1.24 1.45 0.35
C 1.09 -0.05 0.24
O 1.01 -0.73 1.24
C 1.00 -0.63 -1.12
C 0.55 -1.86 -1.38
C 0.02 -2.84 -0.37
C -1.16 -2.32 0.32
N -2.10 -1.88 0.83
H -1.59 0.61 0.91
H -2.37 2.22 0.86
H -1.11 1.87 2.09
H 1.52 1.72 1.37
H 1.97 1.85 -0.36
H 1.29 0.02 -1.95
H 0.51 -2.18 -2.42
H 0.78 -3.06 0.39
H -0.25 -3.77 -0.86

Frequencies (harmonic, cm-1): 35, 57, 74, 93, 122, 171, 196, 213, 245, 269, 331, 349, 350, 387, 432, 463, 501, 544, 644, 681, 728, 770, 831, 856, 907, 927, 958, 976, 989, 998, 1039, 1088, 1187, 1225, 1240, 1251, 1261, 1348, 1365, 1382, 1441, 1442, 1460, 1464, 1466, 1668, 1739, 2299, 3058, 3075, 3080, 3131, 3158, 3165, 3174, 3183, 3205
Zero-point energy: 410.9 kJ/mol
Entropy at 298.15 K (vibrations below 60 cm^-1 counted as 60): 470.1 J/(mol K)
Rotational constants (GHz): 1.509, 0.552, 0.504